## Calculated enthalpies of isomers (gas phase, 298.15 K, machine-learned potential, ±0.013 eV)

### C14H23N5O3

isomer: relative enthalpy (eV)
- C=CC[C@@]1(C(C)C)COO[C@@H]1[C@@H](NC(C)=O)Nc1cn[nH]n1: 0.059
- C=CC[C@@]1(C(C)C)COO[C@@H]1[C@H](NC(C)=O)Nc1cn[nH]n1: 0.056
- C=CC[C@@]1(C(C)C)COO[C@H]1[C@H](NC(C)=O)Nc1cn[nH]n1: 0.046
- C=CC[C@@]1(C(C)C)COO[C@H]1[C@@H](NC(C)=O)Nc1cn[nH]n1: 0.000

### C6H10N2

- C#CC/N=C\CCN: 0.169
- C#CC/N=C/CCN: 0.000

### C14H26N4O2S

- O=C(N[C@@H]1CCCCOC1)N[C@H]1CSC[C@@H]2NCNC[C@@H]21: 0.192
- O=C(N[C@@H]1CCCCOC1)N[C@@H]1CSC[C@@H]2NCNC[C@@H]21: 0.122
- O=C(N[C@@H]1CCCCOC1)N[C@@H]1CSC[C@@H]2NCNC[C@H]21: 0.018
- O=C(N[C@@H]1CCCCOC1)N[C@@H]1CSC[C@H]2NCNC[C@H]21: 0.000